# Calculated vibrations of O=C(/C=C(/O)F)CC1CC1, C7H9FO2 (isolated molecules, harmonic)

Harmonic vibrations (cm^-1): 49, 60, 96, 114, 164, 200, 299, 355, 391, 392, 425, 559, 620, 670, 671, 777, 805, 819, 845, 860, 912, 964, 977, 1018, 1052, 1075, 1133, 1150, 1198, 1200, 1219, 1233, 1268, 1274, 1365, 1434, 1456, 1461, 1477, 1522, 1724, 1731, 3032, 3073, 3141, 3147, 3185, 3198, 3228, 3242, 3838
Zero-point energy: 94.5 kcal/mol
Entropy at 298.15 K (vibrations below 60 cm^-1 counted as 60): 419.3 J/(mol K)
Rotational constants (GHz): 2.811, 0.668, 0.565